## Calculated reaction enthalpies from bond strengths (gas phase, 298.15 K, bond dissociation enthalpies in kJ/mol, machine-learned potential, ±2 kJ/mol)

CC(=O)OC1CCC(C#N)C1 + OO (hydrogen peroxide) -> CC(=O)OC1CCC(C#N)C1O + O (water)
Broken: C-H in CC(=O)OC1CCC(C#N)C1 415.4, O-O in OO (hydrogen peroxide) 209.5
Formed: C-O in CC(=O)OC1CCC(C#N)C1O 404.0, H-O in O (water) 496.4
ΔH = 624.9 - 900.4 = -275.5 kJ/mol

CC(=O)OC1CCC(C)C1 + OO (hydrogen peroxide) -> CO (methanol) + CC(=O)OC1CCC(O)C1
Broken: C-C in CC(=O)OC1CCC(C)C1 363.1, O-O in OO (hydrogen peroxide) 209.5
Formed: C-O in CO (methanol) 384.1, C-O in CC(=O)OC1CCC(O)C1 390.6
ΔH = 572.6 - 774.7 = -202.1 kJ/mol

CC(=O)OC1CCC(C2CCC2)C1 + OO (hydrogen peroxide) -> OC1CCC1 (hydroxycyclobutane) + CC(=O)OC1CCC(O)C1
Broken: C-C in CC(=O)OC1CCC(C2CCC2)C1 366.6, O-O in OO (hydrogen peroxide) 209.5
Formed: C-O in OC1CCC1 (hydroxycyclobutane) 408.9, C-O in CC(=O)OC1CCC(O)C1 390.6
ΔH = 576.1 - 799.5 = -223.4 kJ/mol

CC(=O)OC1CCC(N(C)C)C1 + [H][H] (hydrogen) -> CC=O (acetaldehyde) + CN(C)C1CCC(O)C1
Broken: C-O in CC(=O)OC1CCC(N(C)C)C1 418.0, H-H in [H][H] (hydrogen) 435.4
Formed: C-H in CC=O (acetaldehyde) 372.9, O-H in CN(C)C1CCC(O)C1 444.2
ΔH = 853.4 - 817.1 = 36.3 kJ/mol